## Calculated isomers of C10H12N2O2 (isolated molecules, 298.15 K, machine-learned potential, ±0.2 kcal/mol)

isomer: ΔH relative to the lowest isomer listed (kcal/mol)
C/C(=C\c1ccc([N+](=O)[O-])cc1)CN: 0.0
C/C(=C/c1ccc([N+](=O)[O-])cc1)CN: 0.4